Computed acidities (isolated molecules, 298.15 K, machine-learned potential, ±0.02 eV):

**Cc1nnsc1C=NO**

ion formed	atom	deprotonation enthalpy (eV)
Cc1nnsc1C=N[O-]	O	14.465

**N#CCC=N**

ion formed	atom	deprotonation enthalpy (eV)
N#C[CH-]C=N	C	14.924

**O=C(CCCl)N=CS**

ion formed	atom	deprotonation enthalpy (eV)
O=C(CCCl)N=C[S-]	S	13.885